Isomers (computed, isolated molecules, 298.15 K)

C10H20BBrO5S (±0.3 kcal/mol):

isomer                                                ΔH relative to the lowest isomer listed (kcal/mol)
CS(=O)(=O)[C@@H]1CC[C@@H](CCO)C[C@H](Br)[C@H]1B(O)O   2.5
CS(=O)(=O)[C@@H]1CC[C@@H](CCO)C[C@H](Br)[C@@H]1B(O)O  4.2
CS(=O)(=O)[C@@H]1CC[C@@H](CCO)C[C@@H](Br)[C@H]1B(O)O  1.2
CS(=O)(=O)[C@@H]1CC[C@H](CCO)C[C@@H](Br)[C@@H]1B(O)O  0.0

C4H3F3N2 (±0.4 kcal/mol):

isomer                     ΔH relative to the lowest isomer listed (kcal/mol)
N#CC(=N)CC(F)(F)F          0.0
N#C[C@@H]1C[N@@]1C(F)(F)F  17.5
[N-]=[N+]=C/C=C/C(F)(F)F   29.9
N#CN1C[C@@H]1C(F)(F)F      27.4

C8H14OSi (±0.2 kcal/mol):

isomer                   ΔH relative to the lowest isomer listed (kcal/mol)
C#C/C=C(/O)C[Si](C)(C)C  2.3
C#C/C=C(\O)C[Si](C)(C)C  0.0

C14H24N2S2 (±0.3 kcal/mol):

isomer                                            ΔH relative to the lowest isomer listed (kcal/mol)
CN[C@@]1(C(C)C)S[C@@H](C#N)C[C@@H]2CCSCC[C@@H]21  0.0
CN[C@@]1(C(C)C)S[C@@H](C#N)C[C@@H]2CCSCC[C@H]21   1.0
CN[C@@]1(C(C)C)S[C@@H](C#N)C[C@H]2CCSCC[C@@H]21   1.7
CN[C@@]1(C(C)C)S[C@H](C#N)C[C@@H]2CCSCC[C@@H]21   0.7

C11H18O2 (±0.2 kcal/mol):

isomer                            ΔH relative to the lowest isomer listed (kcal/mol)
C=C[C@@H](CO)C[C@@H](C=C)CC(C)=O  0.1
C=C[C@H](CC(C)=O)C[C@@H](C=C)CO   0.0

C7H10O3S (±0.2 kcal/mol):

isomer                             ΔH relative to the lowest isomer listed (kcal/mol)
COC(=O)[C@@H]1C[C@H]2SC[C@@H]2O1   24.1
COC(=O)[C@@H]1C[C@@H]2SC[C@H]2O1   23.5
COC(=O)[C@@H]1C[C@H]2SC[C@H]2O1    1.1
COC(=O)[C@@H]1C[C@@H]2SC[C@@H]2O1  0.0